Reaction thermochemistry (calculated, isolated molecules, 298.15 K, machine-learned potential, ±0.03 eV)

reaction: type, heat of reaction (eV), ΔG (eV)
[SiH3]C1C=N1 + ClCl ⇌ [SiH3]C1(Cl)C=N1 + Cl: chlorination of a saturated carbon, -1.382, -1.354
[SiH3]C1C=N1 + [H][H] ⇌ [SiH3]C1CN1: hydrogenation of the C=N bond, -1.544, -1.135
CC#CC1CC(=O)OC1=O + C ⇌ C#CC1CC(=O)OC1=O + CC: exchange of groups with methane, 0.346, 0.352
CC#CC1CC(=O)OC1=O + [H][H] ⇌ CC=CC1CC(=O)OC1=O: hydrogenation of the C#C bond to C=C, -1.784, -1.360
CC#CC1CC(=O)OC1=O + C ⇌ C#CC + CC1CC(=O)OC1=O: exchange of groups with methane, 0.094, 0.083
CC#CC1CC(=O)OC1=O + ClCl ⇌ O=C1CC(C#CCCl)C(=O)O1 + Cl: chlorination of a saturated carbon, -1.008, -0.966
CC#CC1CC(=O)OC1=O + ClCl ⇌ CC#CC1C(=O)OC(=O)C1Cl + Cl: chlorination of a saturated carbon, -1.016, -0.985
CC(=O)C1CC(=O)OC1=O + ClCl ⇌ CC(=O)C1C(=O)OC(=O)C1Cl + Cl: chlorination of a saturated carbon, -0.986, -0.959
CC(=O)C1CC(=O)OC1=O + [H][H] ⇌ CC(O)C1CC(=O)OC1=O: hydrogenation of the C=O bond, -0.709, -0.299
CC(=O)C1CC(=O)OC1=O + CO ⇌ COC(C)(O)C1CC(=O)OC1=O: addition of methanol to the carbonyl group, -0.546, 0.059
CC(=O)C1CC(=O)OC1=O + C#N ⇌ CC(O)(C#N)C1CC(=O)OC1=O: addition of hydrogen cyanide to the carbonyl group, -0.478, 0.048
CC(=O)C1CC(=O)OC1=O + ClCl ⇌ CC(=O)C1(Cl)CC(=O)OC1=O + Cl: chlorination of a saturated carbon, -1.024, -0.991
CC(=O)C1CC(=O)OC1=O + O ⇌ CC(O)(O)C1CC(=O)OC1=O: hydration of the carbonyl group, -0.379, 0.162
CC(=O)C1CC(=O)OC1=O + CN ⇌ CN=C(C)C1CC(=O)OC1=O + O: imine formation with methylamine, -0.072, -0.033
CC(=O)C1CC(=O)OC1=O + C ⇌ CC1CC(=O)OC1=O + CC=O: exchange of groups with methane, 0.349, 0.252